# Computed conformers of O=C(Oc1nnsn1)[C@@H]1CCCCOC1 (isolated molecules, atoms numbered as in the SMILES, hydrogens last, ±0.4 kJ/mol)

| conformer | shape | energy above the lowest (kJ/mol) |
| --- | --- | --- |
| 1 | O1-C2-O3-C4 3°; C2-O3-C4-N5 83°; O1-C2-C9-C10 -1° | 0.00 |
| 2 | O1-C2-O3-C4 1°; C2-O3-C4-N5 87°; O1-C2-C9-C10 105° | 0.97 |
| 3 | O1-C2-O3-C4 4°; C2-O3-C4-N5 83°; O1-C2-C9-C10 9° | 1.83 |
| 4 | O1-C2-O3-C4 -4°; C2-O3-C4-N5 -82°; O1-C2-C9-C10 -132° | 4.59 |
| 5 | O1-C2-O3-C4 -2°; C2-O3-C4-N5 -93°; O1-C2-C9-C10 176° | 5.51 |